Isomers, calculated (isolated molecules, 298.15 K)

C14H17N5S (±1.3 kJ/mol):

isomer: enthalpy above the lowest of these (kJ/mol)
c1nnc2c(n1)CN[C@H]1CCCC[C@@]21Cc1cnsc1: 0.0
c1nnc2c(n1)CN[C@H]1CCCC[C@]21Cc1cnsc1: 5.4

C8H12O2S (±0.9 kJ/mol):

C=C(C)/C=C/C=C/S(C)(=O)=O: 0.0
C=C(C)/C=C/C=C\S(C)(=O)=O: 8.1
C=C(C)/C=C\C=C\S(C)(=O)=O: 16.8
C=C(C)/C=C\C=C/S(C)(=O)=O: 28.1

C16H21Cl2F2N (±1.3 kJ/mol):

FC(F)[C@H]1C[C@H]2CN[C@H](Cl)[C@H](C#C[C@@H]3CC[C@H](Cl)C3)[C@H]2C1: 0.0
FC(F)[C@H]1C[C@H]2CN[C@@H](Cl)[C@@H](C#C[C@@H]3CC[C@@H](Cl)C3)[C@H]2C1: 5.5
FC(F)[C@H]1C[C@H]2CN[C@H](Cl)[C@H](C#C[C@H]3CC[C@H](Cl)C3)[C@H]2C1: 16.4
FC(F)[C@H]1C[C@H]2CN[C@H](Cl)[C@H](C#C[C@H]3CC[C@H](Cl)C3)[C@@H]2C1: 26.7

C17H32N2O3Si (±1.4 kJ/mol):

C[Si](C)(C)[C@H]1CCC[C@@H](C(=O)O[C@H]2CC[C@H]3COCN[C@H]3N2)C1: 0.0
C[Si](C)(C)[C@H]1CCC[C@H](C(=O)O[C@@H]2CC[C@H]3COCN[C@H]3N2)C1: 24.9
C[Si](C)(C)[C@H]1CCC[C@H](C(=O)O[C@@H]2CC[C@@H]3COCN[C@@H]3N2)C1: 35.7
C[Si](C)(C)[C@H]1CCC[C@H](C(=O)O[C@@H]2CC[C@H]3COCN[C@@H]3N2)C1: 47.4

C11H12 (±2 kJ/mol):

C#C[C@@H]1C=C[C@H](C(=C)C)C=C1: 0.0
C#C[C@@H]1C=C[C@H](CC=C)C=C1: 14.6
C#C[C@@H]1C=C[C@@H](C2CC2)C=C1: 38.5
C#C[C@H]1CCC=C[C@@H]1C#CC: 49.0
C#C[C@H]1C=CCC[C@@H]1C#CC: 49.0

C15H25N5 (±1.3 kJ/mol):

C[C@H](C/C=N/[C@@]12CCCC[C@H]1NCCC2)c1ncn[nH]1: 0.0
C[C@H](C/C=N/[C@]12CCCC[C@@H]1NCCC2)c1ncn[nH]1: 3.6
C[C@H](C/C=N\[C@]12CCCC[C@@H]1NCCC2)c1ncn[nH]1: 33.4
C[C@H](C/C=N\[C@]12CCCC[C@H]1NCCC2)c1ncn[nH]1: 40.4

C13H18FP (±1 kJ/mol):

CP(C)[C@H]1CC[C@H](c2ccc(F)cc2)C1: 0.0
CP(C)[C@H]1CC[C@@H](c2ccc(F)cc2)C1: 0.6

C8H8N2O (±0.9 kJ/mol):

CC(=O)/N=C/c1ccncc1: 0.0
CC(=O)/N=C\c1ccncc1: 13.9